# Calculated proton affinity by substituent (isolated molecules, 298.15 K, machine-learned potential, ±0.6 kcal/mol)

| substituent | molecule | product | proton affinity (kcal/mol) |
| --- | --- | --- | --- |
| fluoro | COC(=O)NC(=O)NF | COC(=O)NC(=[OH+])NF | 202.7 |
| fluoromethyl | COC(=O)NC(=O)NCF | COC(=O)NC(=[OH+])NCF | 207.5 |
| H | COC(=O)NC(N)=O | COC(=O)NC(N)=[OH+] | 209.8 |
| acetoxy | COC(=O)NC(=O)NOC(C)=O | COC(=O)NC(=[OH+])NOC(C)=O | 211.1 |
| oxiranyl | COC(=O)NC(=O)NC1CO1 | COC(=O)NC(=[OH+])NC1CO1 | 213.6 |
| acetyl | COC(=O)NC(=O)NC(C)=O | COC(=O)NC(=[OH+])NC(C)=O | 213.7 |
| 2-thienyl | COC(=O)NC(=O)Nc1cccs1 | COC(=O)NC(=[OH+])Nc1cccs1 | 214.2 |
| benzyl | COC(=O)NC(=O)NCc1ccccc1 | COC(=O)NC(=[OH+])NCc1ccccc1 | 218.7 |
| dimethylamino | COC(=O)NC(=O)NN(C)C | COC(=O)NC(=[OH+])NN(C)C | 222.1 |